A distorted molecule, computed positions (Å), relaxed positions (Å), forces (eV/Å, ±0.009) and work on the way back, half of force times distance (eV). Atoms in the order of the SMILES, hydrogens last

## CC(C)[C@@H](Cc1ccc(F)cc1)C(=O)O

C1: at (-2.381, 2.409, 0.741); relaxed (-2.354, 2.392, 0.719); force (0.992, -1.333, -0.835); work (0.034)
C2: at (-1.436, 1.879, -0.425); relaxed (-1.447, 1.887, -0.398); force (-1.370, -0.093, 1.314); work (0.025)
C3: at (-2.321, 1.591, -1.639); relaxed (-2.273, 1.590, -1.644); force (1.866, 0.532, -1.740); work (0.049)
C4: at (-0.646, 0.633, 0.058); relaxed (-0.658, 0.649, 0.062); force (0.557, 1.333, -0.285); work (0.007)
C5: at (0.317, 0.100, -1.004); relaxed (0.314, 0.126, -1.006); force (-0.614, 1.037, -0.729); work (0.015)
C6: at (1.096, -1.047, -0.508); relaxed (1.119, -1.052, -0.525); force (1.197, -1.084, 0.113); work (0.016)
C7: at (2.394, -0.902, -0.040); relaxed (2.414, -0.885, -0.035); force (0.664, 0.043, 0.504); work (0.008)
C8: at (3.162, -2.015, 0.461); relaxed (3.145, -1.966, 0.447); force (-0.645, 4.331, -1.075); work (0.119)
C9: at (2.584, -3.181, 0.429); relaxed (2.557, -3.217, 0.434); force (-1.664, -3.948, 0.126); work (0.094)
F10: at (3.274, -4.250, 0.917); relaxed (3.255, -4.268, 0.899); force (-0.295, 0.121, -0.209); work (0.004)
C11: at (1.278, -3.422, -0.057); relaxed (1.276, -3.425, -0.042); force (0.706, 0.116, 0.473); work (0.003)
C12: at (0.556, -2.354, -0.511); relaxed (0.565, -2.332, -0.522); force (-0.027, 0.858, -0.254); work (0.011)
C13: at (0.166, 0.994, 1.290); relaxed (0.143, 1.002, 1.293); force (0.086, 0.446, 0.310); work (0.001)
O14: at (1.065, 1.815, 1.299); relaxed (1.035, 1.811, 1.318); force (-0.770, -0.845, 0.114); work (0.014)
O15: at (-0.240, 0.328, 2.416); relaxed (-0.240, 0.312, 2.384); force (-0.652, -0.062, -2.055); work (0.033)
H16: at (-3.054, 1.589, 1.044); relaxed (-3.074, 1.623, 1.006); force (0.024, 0.440, -0.212); work (0.011)
H17: at (-2.928, 3.265, 0.378); relaxed (-2.913, 3.268, 0.390); force (-0.263, 0.192, 0.087); work (-0.001)
H18: at (-1.796, 2.666, 1.615); relaxed (-1.790, 2.674, 1.607); force (0.073, 0.264, 0.135); work (0.001)
H19: at (-0.733, 2.655, -0.650); relaxed (-0.715, 2.664, -0.630); force (0.477, 0.458, -0.200); work (0.004)
H20: at (-1.650, 1.339, -2.560); relaxed (-1.655, 1.349, -2.506); force (-1.301, 0.333, 1.484); work (0.045)
H21: at (-2.909, 2.490, -1.926); relaxed (-2.878, 2.457, -1.905); force (0.297, -0.646, 0.296); work (0.018)
H22: at (-2.967, 0.760, -1.440); relaxed (-2.951, 0.753, -1.465); force (-0.478, -0.411, -0.013); work (-0.002)
H23: at (-1.335, -0.121, 0.302); relaxed (-1.360, -0.144, 0.332); force (-0.959, -1.076, 0.532); work (0.032)
H24: at (0.960, 0.955, -1.279); relaxed (0.980, 0.940, -1.293); force (-0.048, -0.494, -0.024); work (0.003)
H25: at (-0.287, -0.171, -1.895); relaxed (-0.258, -0.163, -1.887); force (0.465, 0.063, 0.489); work (0.009)
H26: at (2.825, 0.107, -0.009); relaxed (2.854, 0.103, -0.023); force (-0.093, -0.539, -0.046); work (0.000)
H27: at (4.136, -1.875, 0.820); relaxed (4.149, -1.847, 0.826); force (1.085, 0.119, 0.430); work (0.010)
H28: at (0.869, -4.411, -0.016); relaxed (0.857, -4.420, -0.038); force (-0.030, -0.307, -0.068); work (0.002)
H29: at (-0.432, -2.454, -0.920); relaxed (-0.439, -2.481, -0.901); force (-0.318, -0.368, 0.007); work (0.006)
H30: at (0.324, 0.622, 3.101); relaxed (0.342, 0.598, 3.102); force (1.035, 0.520, 1.329); work (0.004)

Sum of the work: 0.576 eV. Energy above the relaxed shape: 0.566 eV